Conformers, calculated (isolated molecules, atoms numbered as in the SMILES, hydrogens last, ±0.4 kJ/mol):

**CS[C@H]1CCC[C@@H]([C@@H](O)c2ccoc2)C1**

| conformer | shape | relative energy (kJ/mol) |
| --- | --- | --- |
| 1 | C1-S2-C3-C4 65°; C6-C7-C8-O9 179°; C7-C8-O9-H28 171°; C7-C8-C10-C11 -61°; S2 on C3 equatorial; C8 on C7 equatorial | 0.0 |
| 2 | C1-S2-C3-C4 -69°; C6-C7-C8-O9 179°; C7-C8-O9-H28 170°; C7-C8-C10-C11 -61°; S2 on C3 equatorial; C8 on C7 equatorial | 2.2 |
| 3 | C1-S2-C3-C4 69°; C6-C7-C8-O9 -64°; C7-C8-O9-H28 175°; C7-C8-C10-C11 -78°; S2 on C3 equatorial; C8 on C7 equatorial | 2.5 |
| 4 | C1-S2-C3-C4 168°; C6-C7-C8-O9 -65°; C7-C8-O9-H28 175°; C7-C8-C10-C11 -79°; S2 on C3 equatorial; C8 on C7 equatorial | 2.7 |
| 5 | C1-S2-C3-C4 -64°; C6-C7-C8-O9 -61°; C7-C8-O9-H28 -180°; C7-C8-C10-C11 85°; S2 on C3 equatorial; C8 on C7 equatorial | 4.4 |

**C=CC/C=C\[C@H](O)CC(=O)O**

| conformer | shape | relative energy (kJ/mol) |
| --- | --- | --- |
| 1 | C1-C2-C3-C4 7°; C2-C3-C4-C5 -105°; C4-C5-C6-O7 -155°; C5-C6-O7-H20 177°; C5-C6-C8-C9 180°; hydrogen bond O7-H···O10 2.10 Å | 0.0 |
| 2 | C1-C2-C3-C4 -9°; C2-C3-C4-C5 104°; C4-C5-C6-O7 -127°; C5-C6-O7-H20 56°; C5-C6-C8-C9 -72° | 5.7 |
| 3 | C1-C2-C3-C4 -12°; C2-C3-C4-C5 105°; C4-C5-C6-O7 -140°; C5-C6-O7-H20 -66°; C5-C6-C8-C9 62°; hydrogen bond O7-H···O10 2.09 Å | 5.9 |
| 4 | C1-C2-C3-C4 -115°; C2-C3-C4-C5 -102°; C4-C5-C6-O7 35°; C5-C6-O7-H20 175°; C5-C6-C8-C9 -177°; hydrogen bond O7-H···O10 2.08 Å | 6.8 |
| 5 | C1-C2-C3-C4 8°; C2-C3-C4-C5 -117°; C4-C5-C6-O7 -141°; C5-C6-O7-H20 56°; C5-C6-C8-C9 -73° | 7.5 |

**C=C(C)CN(C)C(=O)CC(F)(F)F**

| conformer | shape | relative energy (kJ/mol) |
| --- | --- | --- |
| 1 | C1-C2-C4-N5 -5°; C2-C4-N5-C6 -88°; C4-N5-C7-O8 -176°; N5-C7-C9-C10 94°; C7-C9-C10-F11 58° | 0.0 |
| 2 | C1-C2-C4-N5 -123°; C2-C4-N5-C6 71°; C4-N5-C7-O8 -2°; N5-C7-C9-C10 -90°; C7-C9-C10-F11 63° | 0.2 |
| 3 | C1-C2-C4-N5 119°; C2-C4-N5-C6 -76°; C4-N5-C7-O8 -2°; N5-C7-C9-C10 -84°; C7-C9-C10-F11 66° | 2.0 |
| 4 | C1-C2-C4-N5 -6°; C2-C4-N5-C6 -86°; C4-N5-C7-O8 -174°; N5-C7-C9-C10 -174°; C7-C9-C10-F11 -63° | 3.2 |